**Reaction thermochemistry, computed (isolated molecules, 298.15 K, ±0.6 kcal/mol)**

reaction	type	heat of reaction (kcal/mol)	Gibbs energy of reaction (kcal/mol)	log10 K
NCCOCC=O + hydrogen peroxide, OO = NCCOCC(=O)O + water, O	oxidation of the C(=O)-H group with hydrogen peroxide	-90.0	-86.9	63.7
NCCOCC=O + water, O = NCCOCC(O)O	hydration of the carbonyl group	-9.0	3.0	-2.2
NCCOCC=O + chlorine, ClCl = NC(Cl)COCC=O + hydrogen chloride, Cl	chlorination of a saturated carbon	-33.8	-32.1	23.6
NCCOCC=O + hydrogen cyanide, C#N = N#CC(O)COCCN	addition of hydrogen cyanide to the carbonyl group	-19.5	-6.1	4.4